Isomers, calculated (gas phase, 298.15 K)

**C6H12O2Si (±0.018 eV)**

isomer: ΔH relative to the lowest isomer listed (eV)
CC(=O)C/C=C\[C@H](O)[SiH3]: 0.295
CC(=O)C[C@H](O)/C=C/[SiH3]: 0.000

**C8H17N (±0.008 eV)**

CC(C)[C@H]1C[C@H]1N(C)C: 0.086
CC(C)[C@H]1C[C@@H]1N(C)C: 0.000

**C5H4BrFO (±0.016 eV)**

C=C/C=C(\F)C(=O)Br: 0.038
FCc1ccc(Br)o1: 0.000

**C10H14S (±0.009 eV)**

S/C=C/C=C\C=C/C1CCC1: 0.121
S/C=C/C=C/C=C\C1CCC1: 0.064
S/C=C/C=C\C=C\C1CCC1: 0.059
S/C=C/C=C/C=C/C1CCC1: 0.000

**C5H8S (±0.013 eV)**

C=CCSC=C: 0.421
C=CC(=C)SC: 0.252
C=CC[C@H]1CS1: 0.252
C=C(C)/C=C/S: 0.000

**C6H14SSi (±0.016 eV)**

CC(C)(C)C(=S)C[SiH3]: 1.329
C/C(=C\S)[Si](C)(C)C: 0.195
CC(=S)C[Si](C)(C)C: 0.000

**C7H9NO2 (±0.009 eV)**

C=C/C=C(/N)C(=O)[C@H]1CO1: 0.174
C=C/C=C(\N)C(=O)[C@H]1CO1: 0.000

**C7H12BClO3 (±0.02 eV)**

C=C[C@H](OC/C=C/CCl)B(O)O: 2.100
O=C(B(O)O)[C@H]1CCC[C@@H](Cl)C1: 0.223
CC(=O)OB(O)C1(Cl)CCCC1: 0.000